Bonds broken and formed (calculated, gas phase, 298.15 K, bond dissociation enthalpies in kJ/mol, machine-learned potential, ±2 kJ/mol)

Cc1ccc(C(O)(O)CF)cc1 + Br (hydrogen bromide) → Cc1ccc(Br)cc1 + OC(O)CF: ΔH 46 kJ/mol
  broken: C-C in Cc1ccc(C(O)(O)CF)cc1 424, Br-H in Br (hydrogen bromide) 365
  formed: C-Br in Cc1ccc(Br)cc1 345, C-H in OC(O)CF 398

N#CC(O)(O)Cc1ccc(N)cc1 + S (hydrogen sulfide) → Nc1ccc(CS)cc1 + N#CC(O)O: ΔH 50 kJ/mol
  broken: C-C in N#CC(O)(O)Cc1ccc(N)cc1 300, S-H in S (hydrogen sulfide) 380
  formed: C-S in Nc1ccc(CS)cc1 258, C-H in N#CC(O)O 372

N#CCC(O)(O)CCO + Br (hydrogen bromide) → OCCBr + N#CCC(O)O: ΔH 46 kJ/mol
  broken: C-C in N#CCC(O)(O)CCO 385, Br-H in Br (hydrogen bromide) 365
  formed: C-Br in OCCBr 303, C-H in N#CCC(O)O 401